## Electron affinities of radicals (computed, gas phase, 298.15 K, from a machine-learned potential, ±0.5 kcal/mol)

radical: anion | electron affinity (kcal/mol)
CC[N]C: CC[N-]C | 15.1
[O]CC1CN(S)CCO1: [O-]CC1CN(S)CCO1 | 50.1
OCC1CN([S])CCO1: OCC1CN([S-])CCO1 | 37.5
CCCC[CH]C(N)=O: CCCC[CH-]C(N)=O | 34.3
CCCCCC([NH])=O: CCCCCC([NH-])=O | 65.6